Computed bonds broken and formed (gas phase, 298.15 K, bond dissociation enthalpies in kJ/mol, ±3 kJ/mol)

COc1cccc(S(=O)(=O)NCF)c1 + water, O -> COc1cccc(S(=O)(=O)O)c1 + NCF: ΔH -1.0 kJ/mol
  broken: S-N in COc1cccc(S(=O)(=O)NCF)c1 309.0, O-H in water, O 496.4
  formed: S-O in COc1cccc(S(=O)(=O)O)c1 371.3, N-H in NCF 435.1

COC(=O)c1cnccc1OC(C)=O + methane, C -> ethane, CC + COC(=O)c1cnccc1OC=O: ΔH 48.0 kJ/mol
  broken: C-C in COC(=O)c1cnccc1OC(C)=O 402.4, C-H in methane, C 438.0
  formed: C-C in ethane, CC 376.5, C-H in COC(=O)c1cnccc1OC=O 415.9